Tautomeric equilibria (calculated, isolated molecules, 298.15 K, ±2 kJ/mol):

tautomer A	tautomer B	ΔH (A to B) (kJ/mol)	ΔG (A to B) (kJ/mol)
CSC=C(O)N(C)CC(C)C	CSCC(=O)N(C)CC(C)C	-73.4	-74.8
CSC=C(O)N(C)CC(N)=O	CSCC(=O)N(C)CC(N)=O	-78.5	-80.1
CSCC(=O)N(C)CC(=N)O	CSCC(=O)N(C)CC(N)=O	-51.8	-53.1
CSC=C(O)N(C)CC(=N)O	CSCC(=O)N(C)CC(N)=O	-126.3	-129.0
CSC=C(O)N(C)C=C(N)O	CSCC(=O)N(C)CC(N)=O	-169.9	-170.0
CSC=C(O)N(C)CCN	CSCC(=O)N(C)CCN	-76.6	-77.7
CSC=C(O)N(C)CCc1ccccc1	CSCC(=O)N(C)CCc1ccccc1	-74.4	-77.5
CSC=C(O)N(C)CNC(C)=O	CSCC(=O)N(C)CNC(C)=O	-72.9	-74.9
C=C(O)NCN(C)C(=O)CSC	CSCC(=O)N(C)CNC(C)=O	-103.4	-111.5
CSC=C(O)N(C)CN=C(C)O	CSCC(=O)N(C)CNC(C)=O	-132.3	-138.5
CSCC(=O)N(C)CN=C(C)O	CSCC(=O)N(C)CNC(C)=O	-58.7	-62.4
CSC=C(O)N(C)CS	CSCC(=O)N(C)CS	-70.7	-72.0